Computed reaction thermochemistry (gas phase, 298.15 K, ±3 kJ/mol)

reaction: reaction enthalpy (kJ/mol), ΔG (kJ/mol)
CC(C)c1cnc(O)nc1 + C -> CCC + Cc1cnc(O)nc1: 15.9, 5.8